# Computed proton affinities (gas phase, 298.15 K, machine-learned potential, ±0.5 kcal/mol)

## N#CC1CCCC(O)N1

| ion formed | atom | proton affinity (kcal/mol) |
| --- | --- | --- |
| N#CC1CCCC(O)[NH2+]1 | N | 212.1 |
| [NH+]#CC1CCCC(O)N1 | N | 192.7 |

## COc1cccc(NC(=O)CC(F)(F)F)c1

| ion formed | atom | proton affinity (kcal/mol) |
| --- | --- | --- |
| COc1cccc(NC(=[OH+])CC(F)(F)F)c1 | O | 209.3 |
| C[OH+]c1cccc(NC(=O)CC(F)(F)F)c1 | O | 189.2 |

## NC(=O)CSCO

| ion formed | atom | proton affinity (kcal/mol) |
| --- | --- | --- |
| NC(=[OH+])CSCO | O | 215.9 |
| NC(=O)C[SH+]CO | S | 198.2 |

## C#Cc1cccc(C(=O)CCl)c1

| ion formed | atom | proton affinity (kcal/mol) |
| --- | --- | --- |
| C#Cc1cccc(C(=[OH+])CCl)c1 | O | 202.8 |